Computed dissociation curves (gas phase, molecules kept rigid in the shapes that they have in contact, zero with the same shapes far apart, machine-learned potential, ±0.1 kcal/mol):

SC/C=C/Br and Br (hydrogen bromide), Br···Br

distance (Å),energy (kcal/mol)
3.66,-2.3
3.86,-3.4
4.06,-3.7
4.26,-3.5
4.46,-3.2
4.76,-2.6
5.06,-2.1
5.56,-1.3
6.06,-0.8
7.06,-0.3
8.06,-0.1
10.06,0.0

Br[C@@H]1CCN1 and CC(C)=O (acetone), Br···C

distance (Å),energy (kcal/mol)
3.15,-4.5
3.35,-6.8
3.55,-7.4
3.75,-7.1
3.95,-6.3
4.25,-5.0
4.55,-3.9
5.05,-2.5
5.55,-1.6
6.55,-0.7
7.55,-0.4
9.55,-0.2

NC[C@@H]1CS1 and C (methane), C···C

distance (Å),energy (kcal/mol)
3.28,-0.5
3.48,-1.3
3.68,-1.5
3.88,-1.4
4.08,-1.2
4.38,-0.9
4.68,-0.6
5.18,-0.4
5.68,-0.2
6.68,-0.1
7.68,0.0
9.68,0.0

CC (ethane) and c1ccc2[nH]ccc2c1 (indole), C···C

distance (Å),energy (kcal/mol)
2.98,-1.2
3.18,-2.7
3.38,-3.1
3.58,-2.9
3.78,-2.5
4.08,-1.9
4.38,-1.4
4.88,-0.8
5.38,-0.5
6.38,-0.2
7.38,-0.1
9.38,0.0

O=[N+]([O-])/C=N/O and CN (methylamine), H···N

distance (Å),energy (kcal/mol)
1.30,-4.5
1.50,-13.3
1.70,-15.2
1.90,-14.2
2.10,-12.2
2.40,-9.1
2.70,-6.6
3.20,-3.9
3.70,-2.4
4.70,-1.1
5.70,-0.5
7.70,-0.2

CSSCCF and FC(F)F (fluoroform), S···C

distance (Å),energy (kcal/mol)
3.30,-3.3
3.50,-4.8
3.70,-5.2
3.90,-5.0
4.10,-4.5
4.40,-3.7
4.70,-2.9
5.20,-1.9
5.70,-1.3
6.70,-0.7
7.70,-0.4
9.70,-0.1